A relaxed molecule: calculated positions (bohr); atoms in the order of the SMILES, hydrogens last

# Cc1ccc(/C=C\S)cc1

Bonds of each atom but hydrogen, with their lengths:
C1: C2 2.838, H11 2.059, H12 2.061, H13 2.056
C2: C1 2.838, C3 2.635, C10 2.633
C3: C2 2.635, C4 2.625, H14 2.046
C4: C3 2.625, C5 2.644, H15 2.042
C5: C4 2.644, C6 2.765, C9 2.645
C6: C5 2.765, C7 2.536, H16 2.048
C7: C6 2.536, S8 3.318, H17 2.040
S8: C7 3.318, H18 2.524
C9: C5 2.645, C10 2.622, H19 2.046
C10: C2 2.633, C9 2.622, H20 2.046

Positions:
C1 -3.071 -3.972 -4.089
C2 -1.908 -2.320 -2.096
C3 0.687 -1.865 -2.064
C4 1.778 -0.300 -0.261
C5 0.295 0.872 1.588
C6 1.310 2.552 3.535
C7 3.411 3.971 3.488
S8 5.579 4.204 0.987
C9 -2.302 0.372 1.581
C10 -3.381 -1.184 -0.232
H11 -1.921 -5.646 -4.426
H12 -3.232 -2.960 -5.877
H13 -4.955 -4.583 -3.539
H14 1.882 -2.761 -3.463
H15 3.805 -0.056 -0.266
H16 0.171 2.722 5.229
H17 3.861 5.121 5.112
H18 6.864 6.141 1.971
H19 -3.483 1.224 3.018
H20 -5.397 -1.530 -0.193